Calculated bond lengths and angles of C1CC[C@@H]2CCOCC[C@]23CCC[C@@H]3OC1 (gas phase, atoms numbered as in the SMILES, hydrogens last)

bond: length (Å)
C1-C2: 1.527
C2-C3: 1.533
C3-C4: 1.554
C4-C5: 1.537
C5-C6: 1.516
C6-O7: 1.415
O7-C8: 1.410
C8-C9: 1.522
C9-C10: 1.546
C10-C11: 1.555
C11-C12: 1.535
C12-C13: 1.525
C13-C14: 1.523
C14-O15: 1.413
O15-C16: 1.420
C16-C1: 1.513
C10-C4: 1.547
C14-C10: 1.569

angle: value (degrees)
C2-C1-C16: 114.0
C1-C2-C3: 115.1
C2-C3-C4: 114.1
C3-C4-C5: 106.1
C3-C4-C10: 115.4
C5-C4-C10: 114.1
C4-C5-C6: 119.2
C5-C6-O7: 111.0
C6-O7-C8: 114.1
O7-C8-C9: 115.5
C8-C9-C10: 119.1
C9-C10-C11: 113.1
C9-C10-C4: 109.7
C9-C10-C14: 103.4